Bonds broken and formed, computed (gas phase, 298.15 K, bond dissociation enthalpies in kcal/mol, ±0.7 kcal/mol)

CC(Cl)c1c(C(N)=O)cnc2c1ncn2P(C)C + OO (hydrogen peroxide) → CC(Cl)c1c(C(=O)O)cnc2c1ncn2P(C)C + NO (hydroxylamine): ΔH -22.7 kcal/mol
  broken: C-N in CC(Cl)c1c(C(N)=O)cnc2c1ncn2P(C)C 97.7, O-O in OO (hydrogen peroxide) 50.1
  formed: C-O in CC(Cl)c1c(C(=O)O)cnc2c1ncn2P(C)C 106.9, N-O in NO (hydroxylamine) 63.6